## Conformers of OB(O)C1C=COC=C1 (calculated, gas phase, atoms numbered as in the SMILES, hydrogens last, ±0.1 kcal/mol)

conformer: shape, energy above the lowest (kcal/mol)
- 1: H10-O1-B2-O3 179°; O1-B2-O3-H11 -2°; O1-B2-C4-C5 -22°, 0.00
- 2: H10-O1-B2-O3 0°; O1-B2-O3-H11 0°; O1-B2-C4-C5 -154°, 4.28